Molecules in contact (calculated, gas phase, best geometry found, against the relaxed molecules far apart, ±0.1 kcal/mol)

pair,interaction energy (kcal/mol)
COC[C@@H](C)O with CF (fluoromethane),-2.7
C=CCC(C)C with COC (dimethyl ether),-3.0